Computed bond lengths and angles (isolated molecules, atoms numbered as in the SMILES, hydrogens last)

C=C(CO/C=C\COC)S(C)(=O)=O

bond: length (Å)
C1=C2: 1.331
C2-C3: 1.500
C3-O4: 1.426
O4-C5: 1.363
C5=C6: 1.332
C6-C7: 1.489
C7-O8: 1.418
O8-C9: 1.410
C2-S10: 1.777
S10-C11: 1.762
S10=O12: 1.435
S10=O13: 1.434

angle: value (degrees)
C1-C2-C3: 124.6
C1-C2-S10: 117.9
C3-C2-S10: 117.4
C2-C3-O4: 112.3
C3-O4-C5: 113.9
O4-C5-C6: 122.4
C5-C6-C7: 124.2
C6-C7-O8: 108.6
C7-O8-C9: 111.1
C2-S10-C11: 104.6
C2-S10-O12: 106.5
C2-S10-O13: 107.9
C11-S10-O12: 108.3
C11-S10-O13: 108.0

CN(C)[C@@]12ONC[C@@H]1CC[C@H]2Cc1cnnc2ccccc12

bond: length (Å)
C1-N2: 1.456
N2-C3: 1.460
N2-C4: 1.440
C4-O5: 1.463
O5-N6: 1.439
N6-C7: 1.459
C7-C8: 1.525
C8-C9: 1.543
C9-C10: 1.533
C10-C11: 1.529
C11-C12: 1.539
C12-C13: 1.499
C13:C14: 1.375
C14:N15: 1.357
N15:N16: 1.300
N16:C17: 1.365
C17:C18: 1.417
C18:C19: 1.368
C19:C20: 1.416
C20:C21: 1.370
C21:C22: 1.419
C8-C4: 1.545
C22:C13: 1.413
C11-C4: 1.541
C22:C17: 1.414

angle: value (degrees)
C1-N2-C3: 108.7
C1-N2-C4: 114.4
C3-N2-C4: 112.1
N2-C4-O5: 109.9
N2-C4-C8: 115.6
N2-C4-C11: 113.0
O5-C4-C8: 104.1
O5-C4-C11: 107.8
C8-C4-C11: 105.8
C4-O5-N6: 111.3
O5-N6-C7: 104.2
N6-C7-C8: 104.8
C7-C8-C9: 113.0
C7-C8-C4: 102.3

CN(C)[C@@]12ONC[C@H]1CC[C@H]2Cc1cnnc2ccccc12

bond: length (Å)
C1-N2: 1.453
N2-C3: 1.457
N2-C4: 1.460
C4-O5: 1.421
O5-N6: 1.467
N6-C7: 1.502
C7-C8: 1.519
C8-C9: 1.520
C9-C10: 1.563
C10-C11: 1.559
C11-C12: 1.528
C12-C13: 1.501
C13:C14: 1.375
C14:N15: 1.357
N15:N16: 1.300
N16:C17: 1.365
C17:C18: 1.417
C18:C19: 1.368
C19:C20: 1.416
C20:C21: 1.370
C21:C22: 1.420
C8-C4: 1.517
C22:C13: 1.413
C11-C4: 1.538
C22:C17: 1.414

angle: value (degrees)
C1-N2-C3: 108.6
C1-N2-C4: 121.0
C3-N2-C4: 112.1
N2-C4-O5: 113.2
N2-C4-C8: 117.0
N2-C4-C11: 109.8
O5-C4-C8: 100.7
O5-C4-C11: 116.3
C8-C4-C11: 99.0
C4-O5-N6: 105.0
O5-N6-C7: 107.5
N6-C7-C8: 102.1
C7-C8-C9: 134.4
C7-C8-C4: 103.2

CC(=O)[C@@]1(C#N)NCOC[C@H]1CC(=O)c1ccncc1

bond: length (Å)
C1-C2: 1.503
C2=O3: 1.206
C2-C4: 1.546
C4-C5: 1.490
C5#N6: 1.158
C4-N7: 1.442
N7-C8: 1.450
C8-O9: 1.405
O9-C10: 1.419
C10-C11: 1.530
C11-C12: 1.523
C12-C13: 1.512
C13=O14: 1.214
C13-C15: 1.498
C15:C16: 1.392
C16:C17: 1.387
C17:N18: 1.337
N18:C19: 1.333
C19:C20: 1.391
C11-C4: 1.545
C20:C15: 1.392

angle: value (degrees)
C1-C2-O3: 123.5
C1-C2-C4: 117.0
O3-C2-C4: 119.6
C2-C4-C5: 105.4
C2-C4-N7: 109.9
C2-C4-C11: 112.7
C5-C4-N7: 112.8
C5-C4-C11: 108.9
N7-C4-C11: 107.2
C4-C5-N6: 178.5
C4-N7-C8: 112.2
N7-C8-O9: 109.6
C8-O9-C10: 110.6
O9-C10-C11: 110.9

CS(=O)(=O)[C@@H]1C(=O)OC[C@@H]1c1ccc(N)cc1

bond: length (Å)
C1-S2: 1.763
S2=O3: 1.431
S2=O4: 1.437
S2-C5: 1.798
C5-C6: 1.527
C6=O7: 1.198
C6-O8: 1.341
O8-C9: 1.441
C9-C10: 1.527
C10-C11: 1.505
C11:C12: 1.395
C12:C13: 1.386
C13:C14: 1.396
C14-N15: 1.394
C14:C16: 1.395
C16:C17: 1.386
C10-C5: 1.543
C17:C11: 1.394

angle: value (degrees)
C1-S2-O3: 107.9
C1-S2-O4: 108.5
C1-S2-C5: 103.8
O3-S2-O4: 120.3
O3-S2-C5: 108.0
O4-S2-C5: 107.1
S2-C5-C6: 109.8
S2-C5-C10: 114.4
C6-C5-C10: 102.2
C5-C6-O7: 126.8
C5-C6-O8: 109.9
O7-C6-O8: 123.3
C6-O8-C9: 110.8
O8-C9-C10: 105.3

C=CO[C@@H](/C=C/C1CCC1)CO

bond: length (Å)
C1=C2: 1.333
C2-O3: 1.358
O3-C4: 1.432
C4-C5: 1.495
C5=C6: 1.333
C6-C7: 1.484
C7-C8: 1.551
C8-C9: 1.543
C9-C10: 1.543
C4-C11: 1.518
C11-O12: 1.410
C10-C7: 1.551

angle: value (degrees)
C1-C2-O3: 128.3
C2-O3-C4: 117.7
O3-C4-C5: 111.5
O3-C4-C11: 104.3
C5-C4-C11: 111.5
C4-C5-C6: 124.0
C5-C6-C7: 125.0
C6-C7-C8: 119.0
C6-C7-C10: 118.5
C8-C7-C10: 87.4
C7-C8-C9: 88.4
C8-C9-C10: 88.0
C9-C10-C7: 88.4
C4-C11-O12: 111.8